Reaction energies (calculated, isolated molecules, 298.15 K, ±1.8 to 4 kJ/mol)

{"reaction": "O=C1NC(=O)C(O)(Cl)N1 + Cl (hydrogen chloride) -> O=C1NC(=O)C(O)N1 + ClCl (chlorine)", "type": "reverse of the chlorination of a saturated carbon", "delta_h_kj_per_mol": 131}
{"reaction": "O=C1NC(=O)C(=O)N1 + [H][H] (hydrogen) -> O=C1NC(=O)C(O)N1", "type": "reverse of the loss of hydrogen from the alcohol", "delta_h_kj_per_mol": -44}
{"reaction": "N#CCC(Cl)C(=O)C=C[SiH3] + Cl (hydrogen chloride) -> N#CCCC(=O)C=C[SiH3] + ClCl (chlorine)", "type": "reverse of the chlorination of a saturated carbon", "delta_h_kj_per_mol": 106}
{"reaction": "N#CCCC(O)(O)C=C[SiH3] -> N#CCCC(=O)C=C[SiH3] + O (water)", "type": "reverse of the hydration of the carbonyl group", "delta_h_kj_per_mol": 16}
{"reaction": "N#CCCC(=O)CC([SiH3])Br -> N#CCCC(=O)C=C[SiH3] + Br (hydrogen bromide)", "type": "reverse of the addition of hydrogen bromide to the C=C bond", "delta_h_kj_per_mol": 58}
{"reaction": "C=C[SiH3] + CC(=O)CCC#N -> N#CCCC(=O)C=C[SiH3] + C (methane)", "type": "reverse of the exchange of groups with methane", "delta_h_kj_per_mol": -24}
{"reaction": "N#CCCC(=O)C(O)C[SiH3] -> N#CCCC(=O)C=C[SiH3] + O (water)", "type": "reverse of the addition of water to the C=C bond", "delta_h_kj_per_mol": 39}
{"reaction": "CN=C(C=C[SiH3])CCC#N + O (water) -> N#CCCC(=O)C=C[SiH3] + CN (methylamine)", "type": "reverse of the imine formation with methylamine", "delta_h_kj_per_mol": 1}
{"reaction": "N#CCCC(=O)C(Cl)C[SiH3] -> N#CCCC(=O)C=C[SiH3] + Cl (hydrogen chloride)", "type": "reverse of the addition of hydrogen chloride to the C=C bond", "delta_h_kj_per_mol": 46}
{"reaction": "N#CCCC(=O)C(Br)C([SiH3])Br -> N#CCCC(=O)C=C[SiH3] + BrBr (bromine)", "type": "reverse of the addition of bromine to the C=C bond", "delta_h_kj_per_mol": 99}
{"reaction": "CC(F)NC(=O)c1ccccc1 + NC=O (formamide) -> NC(=O)C(F)NC(=O)c1ccccc1 + C (methane)", "type": "reverse of the exchange of groups with methane", "delta_h_kj_per_mol": -24}
{"reaction": "NC(=O)C(F)NC(=O)c1ccc([N+](=O)[O-])cc1 + O (water) -> NC(=O)C(F)NC(=O)c1ccccc1 + O[N+](=O)[O-] (nitric acid)", "type": "reverse of the nitration of the aromatic ring with nitric acid", "delta_h_kj_per_mol": 122}
{"reaction": "NC(=O)C(F)NC(=O)c1cccc(Cl)c1 + Cl (hydrogen chloride) -> NC(=O)C(F)NC(=O)c1ccccc1 + ClCl (chlorine)", "type": "reverse of the chlorination of the aromatic ring", "delta_h_kj_per_mol": 120}
{"reaction": "NC(=O)C(F)NC(=O)c1ccc(Cl)cc1 + Cl (hydrogen chloride) -> NC(=O)C(F)NC(=O)c1ccccc1 + ClCl (chlorine)", "type": "reverse of the chlorination of the aromatic ring", "delta_h_kj_per_mol": 122}
{"reaction": "Cc1ccccc1 (toluene) + NC(=O)C(F)NC=O -> NC(=O)C(F)NC(=O)c1ccccc1 + C (methane)", "type": "reverse of the exchange of groups with methane", "delta_h_kj_per_mol": -39}
{"reaction": "NC(=O)C(F)(Cl)NC(=O)c1ccccc1 + Cl (hydrogen chloride) -> NC(=O)C(F)NC(=O)c1ccccc1 + ClCl (chlorine)", "type": "reverse of the chlorination of a saturated carbon", "delta_h_kj_per_mol": 107}
{"reaction": "NC(=O)C(N)F + O=C(O)c1ccccc1 (benzoic acid) -> NC(=O)C(F)NC(=O)c1ccccc1 + O (water)", "type": "reverse of the hydrolysis of the C(=O)-N bond", "delta_h_kj_per_mol": -11}
{"reaction": "NC(=O)C(F)NC(=O)c1ccccc1[N+](=O)[O-] + O (water) -> NC(=O)C(F)NC(=O)c1ccccc1 + O[N+](=O)[O-] (nitric acid)", "type": "reverse of the nitration of the aromatic ring with nitric acid", "delta_h_kj_per_mol": 102}
{"reaction": "C#CC(CCl)CCl + Cl (hydrogen chloride) -> C#CC(C)CCl + ClCl (chlorine)", "type": "reverse of the chlorination of a saturated carbon", "delta_h_kj_per_mol": 114}
{"reaction": "C#CC (propyne) + CCCCl -> C#CC(C)CCl + C (methane)", "type": "reverse of the exchange of groups with methane", "delta_h_kj_per_mol": -11}
{"reaction": "C#CC(C)(Cl)CCl + Cl (hydrogen chloride) -> C#CC(C)CCl + ClCl (chlorine)", "type": "reverse of the chlorination of a saturated carbon", "delta_h_kj_per_mol": 115}
{"reaction": "C#CC(C)CO + Cl (hydrogen chloride) -> C#CC(C)CCl + O (water)", "type": "reverse of the exchange of chlorine for hydroxyl", "delta_h_kj_per_mol": -20}
{"reaction": "C#CC(=C)C (isopropenylacetylene) + Cl (hydrogen chloride) -> C#CC(C)CCl", "type": "reverse of the loss of hydrogen chloride", "delta_h_kj_per_mol": -47}
{"reaction": "C=CC(C)CCl -> C#CC(C)CCl + [H][H] (hydrogen)", "type": "reverse of the hydrogenation of the C#C bond to C=C", "delta_h_kj_per_mol": 170}
{"reaction": "CC(C)C(Cl)NC(=O)C(N)F + Cl (hydrogen chloride) -> CC(C)CNC(=O)C(N)F + ClCl (chlorine)", "type": "reverse of the chlorination of a saturated carbon", "delta_h_kj_per_mol": 128}
{"reaction": "CC(C)C (isobutane) + CNC(=O)C(N)F -> CC(C)CNC(=O)C(N)F + C (methane)", "type": "reverse of the exchange of groups with methane", "delta_h_kj_per_mol": -20}
{"reaction": "CC(C)(Cl)CNC(=O)C(N)F + Cl (hydrogen chloride) -> CC(C)CNC(=O)C(N)F + ClCl (chlorine)", "type": "reverse of the chlorination of a saturated carbon", "delta_h_kj_per_mol": 144}
{"reaction": "CC(C)CN + NC(F)C(=O)O -> CC(C)CNC(=O)C(N)F + O (water)", "type": "reverse of the hydrolysis of the C(=O)-N bond", "delta_h_kj_per_mol": -40}
{"reaction": "CC(C)CNC=O + CC(N)F -> CC(C)CNC(=O)C(N)F + C (methane)", "type": "reverse of the exchange of groups with methane", "delta_h_kj_per_mol": -15}
{"reaction": "COc1cc(CC(O)Cl)n[nH]1 + Cl (hydrogen chloride) -> COc1cc(CCO)n[nH]1 + ClCl (chlorine)", "type": "reverse of the chlorination of a saturated carbon", "delta_h_kj_per_mol": 148}
{"reaction": "C=Cc1cc(OC)[nH]n1 + O (water) -> COc1cc(CCO)n[nH]1", "type": "reverse of the loss of water", "delta_h_kj_per_mol": -36}
{"reaction": "CCO (ethanol) + COc1cc(C)n[nH]1 -> COc1cc(CCO)n[nH]1 + C (methane)", "type": "reverse of the exchange of groups with methane", "delta_h_kj_per_mol": -21}
{"reaction": "CCc1cc(OC)[nH]n1 + CO (methanol) -> COc1cc(CCO)n[nH]1 + C (methane)", "type": "reverse of the exchange of groups with methane", "delta_h_kj_per_mol": -35}
{"reaction": "COc1[nH]nc(CCO)c1[N+](=O)[O-] + O (water) -> COc1cc(CCO)n[nH]1 + O[N+](=O)[O-] (nitric acid)", "type": "reverse of the nitration of the aromatic ring with nitric acid", "delta_h_kj_per_mol": 106}
{"reaction": "COc1[nH]nc(CCO)c1Cl + Cl (hydrogen chloride) -> COc1cc(CCO)n[nH]1 + ClCl (chlorine)", "type": "reverse of the chlorination of the aromatic ring", "delta_h_kj_per_mol": 98}
{"reaction": "COc1cc(CC=O)n[nH]1 + [H][H] (hydrogen) -> COc1cc(CCO)n[nH]1", "type": "reverse of the loss of hydrogen from the alcohol", "delta_h_kj_per_mol": -81}
{"reaction": "OCCc1cc(OCCl)[nH]n1 + Cl (hydrogen chloride) -> COc1cc(CCO)n[nH]1 + ClCl (chlorine)", "type": "reverse of the chlorination of a saturated carbon", "delta_h_kj_per_mol": 120}
{"reaction": "O=C(CCl)NCNC(=O)NCCO + Cl (hydrogen chloride) -> CC(=O)NCNC(=O)NCCO + ClCl (chlorine)", "type": "reverse of the chlorination of a saturated carbon", "delta_h_kj_per_mol": 107}
{"reaction": "CCNC(=O)NCNC(C)=O + CO (methanol) -> CC(=O)NCNC(=O)NCCO + C (methane)", "type": "reverse of the exchange of groups with methane", "delta_h_kj_per_mol": -31}
{"reaction": "CC(=O)NCNC(=O)O + NCCO (ethanolamine) -> CC(=O)NCNC(=O)NCCO + O (water)", "type": "reverse of the hydrolysis of the C(=O)-N bond", "delta_h_kj_per_mol": -20}
{"reaction": "CC(=O)NCNC(=O)NCC=O + [H][H] (hydrogen) -> CC(=O)NCNC(=O)NCCO", "type": "reverse of the loss of hydrogen from the alcohol", "delta_h_kj_per_mol": -77}
{"reaction": "C=CNC(=O)NCNC(C)=O + O (water) -> CC(=O)NCNC(=O)NCCO", "type": "reverse of the loss of water", "delta_h_kj_per_mol": -34}
{"reaction": "CC(=O)NCNC(=O)NCC(O)Cl + Cl (hydrogen chloride) -> CC(=O)NCNC(=O)NCCO + ClCl (chlorine)", "type": "reverse of the chlorination of a saturated carbon", "delta_h_kj_per_mol": 146}
{"reaction": "C#CC1CN([N+](=O)[O-])CC(Cl)O1 + Cl (hydrogen chloride) -> C#CC1CN([N+](=O)[O-])CCO1 + ClCl (chlorine)", "type": "reverse of the chlorination of a saturated carbon", "delta_h_kj_per_mol": 120}
{"reaction": "C=CC1CN([N+](=O)[O-])CCO1 -> C#CC1CN([N+](=O)[O-])CCO1 + [H][H] (hydrogen)", "type": "reverse of the hydrogenation of the C#C bond to C=C", "delta_h_kj_per_mol": 184}
{"reaction": "C#CC1(Cl)CN([N+](=O)[O-])CCO1 + Cl (hydrogen chloride) -> C#CC1CN([N+](=O)[O-])CCO1 + ClCl (chlorine)", "type": "reverse of the chlorination of a saturated carbon", "delta_h_kj_per_mol": 120}
{"reaction": "C#C (acetylene) + CC1CN([N+](=O)[O-])CCO1 -> C#CC1CN([N+](=O)[O-])CCO1 + C (methane)", "type": "reverse of the exchange of groups with methane", "delta_h_kj_per_mol": -5}